A distorted molecule, calculated positions (Å), relaxed positions (Å), forces (kcal/mol/Å, ±0.2) and work on the way back, half of force times distance (kcal/mol). Atoms in the order of the SMILES, hydrogens last

C=C[C@@H](C[C@@H](C=C)C(F)F)[Si](C)(C)C

atom x y z x0 y0 z0 Fx Fy Fz work
C1 -0.133 -1.301 -2.614 -0.129 -1.319 -2.604 7.7 -5.6 36.5 0.2
C2 0.076 -1.164 -1.266 0.057 -1.193 -1.288 -8.6 -53.1 -45.9 1.4
C3 0.232 0.085 -0.544 0.207 0.098 -0.548 -22.9 23.2 11.7 0.4
C4 -0.662 0.116 0.737 -0.667 0.136 0.716 13.2 17.3 -8.1 0.2
C5 -2.133 -0.170 0.511 -2.155 -0.172 0.487 -18.0 -16.8 -51.4 0.8
C6 -2.894 -0.084 1.754 -2.915 -0.077 1.775 -27.8 -0.4 43.7 0.7
C7 -3.480 -1.134 2.364 -3.483 -1.118 2.378 20.0 27.2 -21.0 0.0
C8 -2.742 0.768 -0.567 -2.737 0.753 -0.560 4.8 -10.3 11.9 0.1
F9 -2.614 2.061 -0.173 -2.620 2.055 -0.161 0.1 5.3 0.3 0.0
F10 -4.076 0.531 -0.723 -4.062 0.511 -0.730 6.1 -0.9 3.7 0.0
Si11 2.009 0.391 -0.137 2.037 0.389 -0.134 30.1 -4.3 -0.1 0.4
C12 2.694 -1.087 0.804 2.707 -1.080 0.805 25.0 11.2 -2.3 0.2
C13 2.951 0.635 -1.763 2.972 0.616 -1.732 27.6 -53.5 34.6 1.3
C14 2.176 1.897 0.941 2.190 1.928 0.917 35.3 45.4 -37.1 1.4
H15 -0.168 -0.455 -3.282 -0.206 -0.451 -3.247 -2.2 4.8 0.1 0.1
H16 -0.230 -2.287 -3.064 -0.197 -2.290 -3.071 1.6 5.4 3.4 0.0
H17 0.146 -2.122 -0.690 0.130 -2.095 -0.686 -2.4 21.4 -8.4 0.3
H18 -0.037 0.896 -1.243 -0.072 0.922 -1.214 -1.8 0.0 7.5 0.1
H19 -0.601 1.117 1.207 -0.584 1.115 1.191 3.6 -11.5 -3.1 0.1
H20 -0.275 -0.620 1.445 -0.299 -0.595 1.441 -1.3 1.4 1.6 0.0
H21 -2.288 -1.195 0.057 -2.258 -1.182 0.083 7.6 19.8 12.5 0.4
H22 -3.008 0.896 2.258 -2.967 0.906 2.231 7.5 -11.9 -11.6 0.3
H23 -3.444 -2.098 1.917 -3.450 -2.107 1.939 0.0 -16.2 -4.0 0.0
H24 -3.961 -1.006 3.297 -3.998 -1.008 3.322 -11.2 0.0 15.3 0.4
H25 -2.287 0.664 -1.548 -2.257 0.659 -1.531 2.6 -0.9 0.0 0.0
H26 2.628 -1.996 0.208 2.636 -1.998 0.221 1.0 -1.4 1.9 0.0
H27 3.784 -0.897 1.040 3.759 -0.926 1.051 -25.1 -5.8 -5.5 0.4
H28 2.180 -1.233 1.750 2.171 -1.236 1.743 -1.4 -1.7 1.9 0.0
H29 4.037 0.748 -1.552 4.035 0.768 -1.541 -14.7 3.7 -1.9 0.0
H30 2.599 1.462 -2.279 2.606 1.486 -2.280 -13.8 35.6 -26.7 0.4
H31 2.882 -0.286 -2.377 2.865 -0.255 -2.378 -4.4 13.4 4.2 0.2
H32 1.715 2.795 0.420 1.724 2.788 0.432 8.6 -22.4 13.5 0.2
H33 1.716 1.804 1.887 1.722 1.797 1.893 -10.3 -3.0 25.3 0.1
H34 3.278 2.207 1.084 3.241 2.171 1.083 -36.4 -15.2 -2.7 0.9

Sum of the work: 11.4 kcal/mol. Energy above the relaxed shape: 11.3 kcal/mol